## Bonds broken and formed, computed (isolated molecules, 298.15 K, bond dissociation enthalpies in kcal/mol, from a machine-learned potential, ±0.6 kcal/mol)

CC(C)(C)C1CCCC(C=O)N1 + chlorine, ClCl → CC(C)(C)Cl + O=CC1CCCC(Cl)N1: ΔH -32.4 kcal/mol
  broken: C-C in CC(C)(C)C1CCCC(C=O)N1 80.0, Cl-Cl in chlorine, ClCl 57.8
  formed: C-Cl in CC(C)(C)Cl 85.4, C-Cl in O=CC1CCCC(Cl)N1 84.8